## Calculated reaction thermochemistry (isolated molecules, 298.15 K, ±0.6 kcal/mol)

reaction: ΔH (kcal/mol), Gibbs energy of reaction (kcal/mol)
CSc1cc(C2CC2)no1 + ClCl → CSc1onc(C2CC2)c1Cl + Cl: -25.5, -25.1
CSc1cc(C2CC2)no1 + OO → CS(=O)c1cc(C2CC2)no1 + O: -46.2, -44.8
CSc1cc(C2CC2)no1 + ClCl → ClCSc1cc(C2CC2)no1 + Cl: -25.9, -25.0
CSc1cc(C2CC2)no1 + [H][H] → CSc1cc(C(C)C)no1: -37.2, -29.5
CSc1cc(C2CC2)no1 + [H][H] → CCCc1cc(SC)on1: -36.0, -28.3
CSc1cc(C2CC2)no1 + ClCl → CSc1cc(C2CC2Cl)no1 + Cl: -27.8, -27.3
CSc1cc(C2CC2)no1 + O[N+](=O)[O-] → CSc1onc(C2CC2)c1[N+](=O)[O-] + O: -27.4, -25.5
CC(CCF)C(=O)OO + ClCl → CC(CC(F)Cl)C(=O)OO + Cl: -30.7, -30.0
CC(CCF)C(=O)OO + C → CCC(C)C(=O)OO + CF: 5.5, 4.3
CC(CCF)C(=O)OO + CSC → CC(CCF)C(=O)O + CS(C)=O: -47.7, -47.7
CC(CCF)C(=O)OO + ClCl → CC(C(=O)OO)C(Cl)CF + Cl: -27.4, -26.4
CC(CCF)C(=O)OO + [H][H] → CC(CCF)C(=O)O + O: -78.2, -80.8
C#CC1CCCCC1C#N + C → C#C + CC1CCCCC1C#N: 5.3, 5.4
C#CC1CCCCC1C#N + ClCl → C#CC1CCCCC1(Cl)C#N + Cl: -25.9, -25.1
C#CC1CCCCC1C#N + C → C#CC1CCCCC1C + C#N: 8.6, 8.1
C#CC1CCCCC1C#N + ClCl → C#CC1(Cl)CCCCC1C#N + Cl: -27.4, -26.6
C#CC1CCCCC1C#N + O → C#CC1CCCCC1C(N)=O: -17.6, -6.5
C#CC1CCCCC1C#N + [H][H] → C=CC1CCCCC1C#N: -41.0, -32.3